Reaction enthalpies from bond strengths (calculated, gas phase, 298.15 K, bond dissociation enthalpies in kJ/mol, ±3 kJ/mol)

COC(=O)COC(=O)c1cccc(C#N)c1 + ClCl (chlorine) → COC(=O)COC(=O)c1cccc(C#N)c1Cl + Cl (hydrogen chloride)
Broken: C-H in COC(=O)COC(=O)c1cccc(C#N)c1 484.0, Cl-Cl in ClCl (chlorine) 242.0
Formed: C-Cl in COC(=O)COC(=O)c1cccc(C#N)c1Cl 389.4, H-Cl in Cl (hydrogen chloride) 431.1
ΔH = 726.0 - 820.5 = -94.5 kJ/mol

COC(=O)COC(=O)c1cccc(C(F)(F)F)c1 + Cl (hydrogen chloride) → O=C(COC(=O)c1cccc(C(F)(F)F)c1)OCCl + [H][H] (hydrogen)
Broken: C-H in COC(=O)COC(=O)c1cccc(C(F)(F)F)c1 418.6, Cl-H in Cl (hydrogen chloride) 431.1
Formed: C-Cl in O=C(COC(=O)c1cccc(C(F)(F)F)c1)OCCl 345.8, H-H in [H][H] (hydrogen) 435.4
ΔH = 849.7 - 781.2 = 68.5 kJ/mol

COC(=O)COC(=O)c1cccc(C)c1 + F (hydrogen fluoride) → Cc1cccc(F)c1 + COC(=O)COC=O
Broken: C-C in COC(=O)COC(=O)c1cccc(C)c1 456.2, F-H in F (hydrogen fluoride) 570.3
Formed: C-F in Cc1cccc(F)c1 529.6, C-H in COC(=O)COC=O 419.6
ΔH = 1026.5 - 949.2 = 77.3 kJ/mol

COC(=O)COC(=O)c1cccc(C=O)c1 + OO (hydrogen peroxide) → O=Cc1cccc(C(=O)OCO)c1 + COC(=O)O
Broken: C-C in COC(=O)COC(=O)c1cccc(C=O)c1 379.6, O-O in OO (hydrogen peroxide) 209.5
Formed: C-O in O=Cc1cccc(C(=O)OCO)c1 420.5, C-O in COC(=O)O 468.3
ΔH = 589.1 - 888.8 = -299.7 kJ/mol

COC(=O)COC(=O)c1cccc(F)c1 + C (methane) → CC(=O)COC(=O)c1cccc(F)c1 + CO (methanol)
Broken: C-O in COC(=O)COC(=O)c1cccc(F)c1 420.5, C-H in C (methane) 438.0
Formed: C-C in CC(=O)COC(=O)c1cccc(F)c1 358.2, O-H in CO (methanol) 438.1
ΔH = 858.5 - 796.3 = 62.2 kJ/mol

COC(=O)COC(=O)c1cccc(N(C)C)c1 + S (hydrogen sulfide) → COC(=O)COC(=O)c1cccc(S)c1 + CNC (dimethylamine)
Broken: C-N in COC(=O)COC(=O)c1cccc(N(C)C)c1 398.6, S-H in S (hydrogen sulfide) 380.5
Formed: C-S in COC(=O)COC(=O)c1cccc(S)c1 367.5, N-H in CNC (dimethylamine) 392.6
ΔH = 779.1 - 760.1 = 19.0 kJ/mol